## Geometry (calculated, isolated molecules, Å, at the energy minimum)

### CN(C)[C@H](O)/C=C/[C@H]1CO1, C7H13NO2

Rotational constants (GHz): 3.103, 0.601, 0.566

23
C7H13NO2
H 0.25 2.51 2.75
C 0.15 0.65 1.62
O 1.93 2.36 1.49
H 2.76 0.71 2.53
C -0.21 -1.03 -0.21
H -0.66 0.22 2.19
C 2.26 1.65 2.68
H -0.66 -1.90 -3.40
H 2.63 2.27 3.49
N -0.30 -0.85 -1.64
C -1.14 0.28 -2.02
H -0.07 -2.88 -2.05
H 1.29 0.58 -0.14
H 0.40 -1.92 -0.06
O -1.44 -1.36 0.43
H -1.05 0.45 -3.09
H -1.97 -0.55 0.46
H -1.76 -2.34 -2.07
C 0.87 1.78 2.24
C 0.47 0.15 0.42
H -0.82 1.18 -1.50
C -0.73 -2.06 -2.32
H -2.21 0.11 -1.80

### CN(C)[C@H](O)/C=C\[C@H]1CO1, C7H13NO2

Rotational constants (GHz): 2.334, 0.743, 0.651

23
C7H13NO2
H -0.78 0.91 1.23
H -2.52 0.04 -1.84
C 1.91 0.57 0.82
C 0.04 1.18 -0.73
C -0.87 -1.50 0.62
H -2.61 -1.67 -1.41
H -0.25 1.53 -1.72
H -2.88 1.55 0.39
H -1.07 -0.99 -1.96
O 3.18 1.15 1.16
C 1.34 1.03 -0.46
H 3.32 -0.91 1.65
H 0.10 -1.61 0.13
H 2.07 1.27 -1.22
H -1.40 -2.45 0.55
H 1.25 0.47 1.67
C 3.14 -0.24 0.83
H -0.71 -1.27 1.67
N -1.69 -0.46 0.01
C -1.98 -0.79 -1.38
C -1.11 0.86 0.18
O -2.09 1.84 -0.07
H 3.60 -0.50 -0.11

### CN(C)[C@H](O)/C=C\[C@@H]1CO1, C7H13NO2

Rotational constants (GHz): 2.523, 0.862, 0.826

23
C7H13NO2
C 0.12 1.63 -1.27
C 2.54 0.68 -1.56
H 1.10 -0.75 -0.15
C -0.84 0.73 -1.04
N -1.41 -0.60 0.88
C -1.74 -1.93 1.37
H -0.37 1.11 1.49
H -2.39 -2.43 0.66
H -2.27 -1.84 2.31
H 3.55 0.98 -1.76
H -0.85 -2.55 1.53
O 2.19 0.65 -0.16
H 1.97 2.63 -0.80
O 0.41 -1.34 -0.51
C -0.59 0.11 1.85
C 1.58 1.64 -1.00
H -1.50 -1.26 -1.05
H -1.84 1.03 -1.32
H 2.15 -0.16 -2.13
H 0.36 -0.41 2.06
H -1.14 0.19 2.78
C -0.82 -0.66 -0.44
H -0.20 2.56 -1.72